Electron affinities of radicals (calculated, isolated molecules, 298.15 K, ±0.5 kcal/mol):

| radical | anion | electron affinity (kcal/mol) |
| --- | --- | --- |
| [O]C(=O)c1ccnc(C2CC2)c1 | O=C([O-])c1ccnc(C2CC2)c1 | 89.4 |
| [O]C(=O)c1ccnc(CO)c1 | O=C([O-])c1ccnc(CO)c1 | 94.5 |
| [O]Cc1cc(C(=O)O)ccn1 | O=C(O)c1ccnc(C[O-])c1 | 57.2 |
| [O]C(=O)c1ccnc(Cl)c1 | O=C([O-])c1ccnc(Cl)c1 | 96.0 |
| [O]C(=O)c1ccnc(F)c1 | O=C([O-])c1ccnc(F)c1 | 95.2 |
| [O]C(=O)c1ccnc(S)c1 | O=C([O-])c1ccnc(S)c1 | 93.0 |
| O=C(O)c1ccnc([S])c1 | O=C(O)c1ccnc([S-])c1 | 66.6 |
| [O]C(=O)c1ccnc([N+](=O)[O-])c1 | O=C([O-])c1ccnc([N+](=O)[O-])c1 | 101.6 |
| [O]C(=O)c1ccnc(C=O)c1 | O=Cc1cc(C(=O)[O-])ccn1 | 95.9 |